Enthalpies of isomers, calculated (gas phase, 298.15 K)

C7H12OS (±0.19 kcal/mol):

isomer	ΔH relative to the lowest isomer listed (kcal/mol)
C1C[C@@H]2CSCC[C@@H]2O1	0.0
C1C[C@@H]2CSCC[C@H]2O1	0.8

C10H16NO2P (±0.6 kcal/mol):

isomer	ΔH relative to the lowest isomer listed (kcal/mol)
CP(C)C(O)(O)Cc1ccc(N)cc1	0.0
CO/C(CP(C)C)=N/Cc1ccco1	34.9
CP(C)C[C@@H](O)[C@@H](O)c1ccncc1	10.2

C10H12OS (±0.5 kcal/mol):

isomer	ΔH relative to the lowest isomer listed (kcal/mol)
COCC=C=CCc1cccs1	57.9
O=C(Cc1cccs1)CC1CC1	27.7
O=C(Cc1cccs1)C1CCC1	25.1
OCCC1=C[C@@H](c2cccs2)C1	41.8
O=C(CS)CCc1ccccc1	1.6
CC(=O)Cc1cccc(CS)c1	0.0
OCC/C=C/C=C/c1cccs1	28.1
OCC[C@@H]1C=C(c2cccs2)C1	39.7
CSC/C(O)=C/c1ccccc1	9.4
CSC/C=C/c1cccc(O)c1	12.7
CC#CC[C@@H](CO)c1cccs1	44.5
C=CCOC/C=C/c1cccs1	45.0